Reaction thermochemistry, computed (gas phase, 298.15 K, ±3 kJ/mol)

reaction: ΔH (kJ/mol)
C=CC1CCC(C#CC)C1=O + methylamine, CN = C=CC1CCC(C#CC)C1=NC + water, O: -4.9
C=CC1CCC(C#CC)C1=O + water, O = C=CC1CCC(C#CC)C1(O)O: -31.3
C=CC1CCC(C#CC)C1=O + hydrogen chloride, Cl = CC#CC1CCC(CCCl)C1=O: -65.1
C=CC1CCC(C#CC)C1=O + chlorine, ClCl = C=CC1CCC(C#CCCl)C1=O + hydrogen chloride, Cl: -101.6
C=CC1CCC(C#CC)C1=O + 1,3-butadiene, C=CC=C = CC#CC1CCC(C2CC=CCC2)C1=O: -167.1
C=CC1CCC(C#CC)C1=O + hydrogen, [H][H] = C=CC1CCC(C#CC)C1O: -64.8
C=CC1CCC(C#CC)C1=O + methanol, CO = C=CC1CCC(C#CC)C1(O)OC: -39.5
C=CC1CCC(C#CC)C1=O + water, O = CC#CC1CCC(C(C)O)C1=O: -63.3